Effects of one substituent (calculated, gas phase, 298.15 K, ±2 kJ/mol)

Bond dissociation enthalpy:

substituent,molecule,product,bond dissociation enthalpy (kJ/mol)
tert-butyl,CC(C)(C)CNc1cccc(C(=O)O)c1,CC(C)(C)C[NH] + O=C(O)c1c[c]ccc1,419.9
carbamoyl,NC(=O)CNc1cccc(C(=O)O)c1,[NH]CC(N)=O + O=C(O)c1c[c]ccc1,421.1
hydroxymethyl,O=C(O)c1cccc(NCCO)c1,O=C(O)c1c[c]ccc1 + [NH]CCO,421.5
amino,NCNc1cccc(C(=O)O)c1,[NH]CN + O=C(O)c1c[c]ccc1,422.5
isopropyl,CC(C)CNc1cccc(C(=O)O)c1,CC(C)C[NH] + O=C(O)c1c[c]ccc1,422.8
trifluoromethyl,O=C(O)c1cccc(NCC(F)(F)F)c1,O=C(O)c1c[c]ccc1 + [NH]CC(F)(F)F,423.0
methylthio,CSCNc1cccc(C(=O)O)c1,CSC[NH] + O=C(O)c1c[c]ccc1,423.2
ethyl,CCCNc1cccc(C(=O)O)c1,CCC[NH] + O=C(O)c1c[c]ccc1,423.5
carboxy,O=C(O)CNc1cccc(C(=O)O)c1,[NH]CC(=O)O + O=C(O)c1c[c]ccc1,423.6
methyl,CCNc1cccc(C(=O)O)c1,CC[NH] + O=C(O)c1c[c]ccc1,424.2
H,CNc1cccc(C(=O)O)c1,C[NH] + O=C(O)c1c[c]ccc1,424.2
hydroxy,O=C(O)c1cccc(NCO)c1,O=C(O)c1c[c]ccc1 + [NH]CO,424.4
ethynyl,C#CCNc1cccc(C(=O)O)c1,C#CC[NH] + O=C(O)c1c[c]ccc1,424.6
mercapto,O=C(O)c1cccc(NCS)c1,O=C(O)c1c[c]ccc1 + [NH]CS,425.1
cyano,N#CCNc1cccc(C(=O)O)c1,N#CC[NH] + O=C(O)c1c[c]ccc1,425.2
vinyl,C=CCNc1cccc(C(=O)O)c1,C=CC[NH] + O=C(O)c1c[c]ccc1,425.4
cyclopropyl,O=C(O)c1cccc(NCC2CC2)c1,O=C(O)c1c[c]ccc1 + [NH]CC1CC1,426.0
methoxycarbonyl,COC(=O)CNc1cccc(C(=O)O)c1,COC(=O)C[NH] + O=C(O)c1c[c]ccc1,426.1
nitro,O=C(O)c1cccc(NC[N+](=O)[O-])c1,O=C(O)c1c[c]ccc1 + [NH]C[N+](=O)[O-],426.2
formyl,O=CCNc1cccc(C(=O)O)c1,[NH]CC=O + O=C(O)c1c[c]ccc1,426.3
dimethylamino,CN(C)CNc1cccc(C(=O)O)c1,CN(C)C[NH] + O=C(O)c1c[c]ccc1,426.7
phenyl,O=C(O)c1cccc(NCc2ccccc2)c1,O=C(O)c1c[c]ccc1 + [NH]Cc1ccccc1,426.9
aminomethyl,NCCNc1cccc(C(=O)O)c1,[NH]CCN + O=C(O)c1c[c]ccc1,426.9
methylsulfonyl,CS(=O)(=O)CNc1cccc(C(=O)O)c1,CS(=O)(=O)C[NH] + O=C(O)c1c[c]ccc1,427.8
fluoro,O=C(O)c1cccc(NCF)c1,O=C(O)c1c[c]ccc1 + [NH]CF,428.6
acetyl,CC(=O)CNc1cccc(C(=O)O)c1,CC(=O)C[NH] + O=C(O)c1c[c]ccc1,428.8
methoxy,COCNc1cccc(C(=O)O)c1,COC[NH] + O=C(O)c1c[c]ccc1,428.9
benzyl,O=C(O)c1cccc(NCCc2ccccc2)c1,O=C(O)c1c[c]ccc1 + [NH]CCc1ccccc1,430.7
acetamido,CC(=O)NCNc1cccc(C(=O)O)c1,CC(=O)NC[NH] + O=C(O)c1c[c]ccc1,431.5
chloro,O=C(O)c1cccc(NCCl)c1,O=C(O)c1c[c]ccc1 + [NH]CCl,431.8
bromo,O=C(O)c1cccc(NCBr)c1,O=C(O)c1c[c]ccc1 + [NH]CBr,435.2
acetoxy,CC(=O)OCNc1cccc(C(=O)O)c1,CC(=O)OC[NH] + O=C(O)c1c[c]ccc1,438.9

substituent,molecule,product,bond dissociation enthalpy (kJ/mol)
benzyl,BrCCC(Br)Cc1ccccc1,BrC[CH]C(Br)Cc1ccccc1 + [H],400.4
methyl,CC(Br)CCBr,CC(Br)[CH]CBr + [H],400.6
H,BrCCCBr,BrC[CH]CBr + [H],401.4
acetyl,CC(=O)C(Br)CCBr,CC(=O)C(Br)[CH]CBr + [H],401.5
difluoromethyl,FC(F)C(Br)CCBr,FC(F)C(Br)[CH]CBr + [H],406.1
bromo,BrCCC(Br)Br,BrC[CH]C(Br)Br + [H],407.5

Deprotonation enthalpy:

substituent,molecule,product,deprotonation enthalpy (kJ/mol)
carboxy,COC(=O)CNCC(=O)O,COC(=O)[CH-]NCC(=O)O,1487.7
acetamido,COC(=O)CNCNC(C)=O,COC(=O)[CH-]NCNC(C)=O,1489.8
methylsulfonyl,COC(=O)CNCS(C)(=O)=O,COC(=O)[CH-]NCS(C)(=O)=O,1493.0
hydroxy,COC(=O)CNCO,COC(=O)[CH-]NCO,1499.2
cyano,COC(=O)CNCC#N,COC(=O)[CH-]NCC#N,1502.1
hydroxymethyl,COC(=O)CNCCO,COC(=O)[CH-]NCCO,1503.6
nitro,COC(=O)CNC[N+](=O)[O-],COC(=O)[CH-]NC[N+](=O)[O-],1508.9
trifluoromethyl,COC(=O)CNCC(F)(F)F,COC(=O)[CH-]NCC(F)(F)F,1514.6
carbamoyl,COC(=O)CNCC(N)=O,COC(=O)[CH-]NCC(N)=O,1516.2
formyl,COC(=O)CNCC=O,COC(=O)[CH-]NCC=O,1517.2
mercapto,COC(=O)CNCS,COC(=O)[CH-]NCS,1517.3
aminomethyl,COC(=O)CNCCN,COC(=O)[CH-]NCCN,1527.0
acetoxy,COC(=O)CNCOC(C)=O,COC(=O)[CH-]NCOC(C)=O,1530.6
acetyl,COC(=O)CNCC(C)=O,COC(=O)[CH-]NCC(C)=O,1531.8
ethynyl,C#CCNCC(=O)OC,C#CCN[CH-]C(=O)OC,1532.3
methylthio,COC(=O)CNCSC,COC(=O)[CH-]NCSC,1534.3
methoxycarbonyl,COC(=O)CNCC(=O)OC,COC(=O)[CH-]NCC(=O)OC,1534.7
fluoro,COC(=O)CNCF,COC(=O)[CH-]NCF,1535.9
benzyl,COC(=O)CNCCc1ccccc1,COC(=O)[CH-]NCCc1ccccc1,1536.5
phenyl,COC(=O)CNCc1ccccc1,COC(=O)[CH-]NCc1ccccc1,1537.7
amino,COC(=O)CNCN,COC(=O)[CH-]NCN,1540.6
vinyl,C=CCNCC(=O)OC,C=CCN[CH-]C(=O)OC,1544.4
methoxy,COCNCC(=O)OC,COCN[CH-]C(=O)OC,1544.8
isopropyl,COC(=O)CNCC(C)C,COC(=O)[CH-]NCC(C)C,1545.1
tert-butyl,COC(=O)CNCC(C)(C)C,COC(=O)[CH-]NCC(C)(C)C,1546.9
dimethylamino,COC(=O)CNCN(C)C,COC(=O)[CH-]NCN(C)C,1547.5
ethyl,CCCNCC(=O)OC,CCCN[CH-]C(=O)OC,1548.3
methyl,CCNCC(=O)OC,CCN[CH-]C(=O)OC,1550.7
cyclopropyl,COC(=O)CNCC1CC1,COC(=O)[CH-]NCC1CC1,1552.7
H,CNCC(=O)OC,CN[CH-]C(=O)OC,1553.4